Calculated enthalpies of homolysis (gas phase, 298.15 K, ±2 kJ/mol)

COCC=CCCl:

bond: radicals formed, enthalpy of homolysis (kJ/mol)
C-O: [CH3] (methyl radical) + [O]CC=CCCl, 352
C-O: C[O] (methoxy radical) + [CH2]C=CCCl, 293
C-C: [CH2]OC + [CH]=CCCl, 409
C-C: [CH]=CCOC + [CH2]Cl, 417
C-Cl: [CH2]C=CCOC + [Cl] (chlorine atom), 292
C-H: [CH2]OCC=CCCl + [H] (hydrogen atom), 403
C-H: CO[CH]C=CCCl + [H] (hydrogen atom), 334
C-H: COC[C]=CCCl + [H] (hydrogen atom), 459
C-H: COCC=[C]CCl + [H] (hydrogen atom), 455
C-H: COCC=C[CH]Cl + [H] (hydrogen atom), 352

COCC=NCN(C)C:

C-O: [CH3] (methyl radical) + CN(C)CN=CC[O], 350
C-O: C[O] (methoxy radical) + [CH2]C=NCN(C)C, 306
C-C: [CH2]OC + [CH]=NCN(C)C, 355
C-N: COCC=[N] + [CH2]N(C)C, 288
C-N: [CH2]N=CCOC + C[N]C, 292
C-N: C[N]CN=CCOC + [CH3] (methyl radical), 338
C-H: [CH2]OCC=NCN(C)C + [H] (hydrogen atom), 404
C-H: CO[CH]C=NCN(C)C + [H] (hydrogen atom), 344
C-H: COC[C]=NCN(C)C + [H] (hydrogen atom), 407
C-H: COCC=N[CH]N(C)C + [H] (hydrogen atom), 322
C-H: [CH2]N(C)CN=CCOC + [H] (hydrogen atom), 391

C#CCCCCCOC:

C-C: [C]#C + [CH2]CCCCOC, 524
C-C: C#C[CH2] + [CH2]CCCOC, 329
C-C: C#CC[CH2] + [CH2]CCOC, 378
C-C: C#CCC[CH2] + [CH2]COC, 377
C-C: C#CCCC[CH2] + [CH2]OC, 362
C-O: C#CCCCC[CH2] + C[O] (methoxy radical), 360
C-O: C#CCCCCC[O] + [CH3] (methyl radical), 350
C-H: [C]#CCCCCCOC + [H] (hydrogen atom), 557
C-H: C#C[CH]CCCCOC + [H] (hydrogen atom), 373
C-H: C#CC[CH]CCCOC + [H] (hydrogen atom), 419
C-H: C#CCC[CH]CCOC + [H] (hydrogen atom), 416
C-H: C#CCCC[CH]COC + [H] (hydrogen atom), 417
C-H: C#CCCCC[CH]OC + [H] (hydrogen atom), 399
C-H: C#CCCCCCO[CH2] + [H] (hydrogen atom), 402

NCc1nc(F)cs1:

C-N: [NH2] (amino radical) + [CH2]c1nc(F)cs1, 298
C-C: [CH2]N + Fc1cs[c]n1, 409
C-F: NCc1n[c]cs1 + [F] (fluorine atom), 531
N-H: [NH]Cc1nc(F)cs1 + [H] (hydrogen atom), 416
C-H: N[CH]c1nc(F)cs1 + [H] (hydrogen atom), 315
C-H: NCc1nc(F)[c]s1 + [H] (hydrogen atom), 500